## Tautomers (computed, isolated molecules, 298.15 K, from a machine-learned potential, ±1.5 kJ/mol)

tautomer A	tautomer B	ΔH (A to B) (kJ/mol)	ΔG (A to B) (kJ/mol)
CCCCC(N)=O	CCCC=C(N)O	100	101
CCCCC(N)=O	CCCCC(=N)O	49	51
NNc1cccc(S)c1	NNC1=CC(=S)C=CC1	67	68
NNc1cccc(S)c1	NN=C1C=C(S)C=CC1	65	66
NNc1cccc(S)c1	NN=C1C=CC=C(S)C1	60	62
NCNC(=O)CF	NCN=C(O)CF	63	65
NCNC(=O)CF	NCNC(O)=CF	122	122
CC(=O)CC(O)CN	C=C(O)CC(O)CN	42	47
CC(=O)CC(O)CN	CC(O)=CC(O)CN	32	37